Electron affinities of radicals, computed (isolated molecules, 298.15 K, ±2 kJ/mol)

{"radical": "CSCCC(C)C[NH]", "anion": "CSCCC(C)C[NH-]", "electron_affinity_kj_per_mol": 97.4}
{"radical": "CC(=O)COC(=O)[C](O)C(C)C", "anion": "CC(=O)COC(=O)[C-](O)C(C)C", "electron_affinity_kj_per_mol": 150.9}
{"radical": "CC(=O)[CH]OC(=O)C(O)C(C)C", "anion": "CC(=O)[CH-]OC(=O)C(O)C(C)C", "electron_affinity_kj_per_mol": 210.2}
{"radical": "[CH2]C(=O)OCNC(=O)c1cccc(C(=O)O)c1", "anion": "[CH2-]C(=O)OCNC(=O)c1cccc(C(=O)O)c1", "electron_affinity_kj_per_mol": 227.7}
{"radical": "[CH2]C(=O)COC(=O)C(O)C(C)C", "anion": "[CH2-]C(=O)COC(=O)C(O)C(C)C", "electron_affinity_kj_per_mol": 229.7}
{"radical": "[O]Cc1cnc[nH]1", "anion": "[O-]Cc1cnc[nH]1", "electron_affinity_kj_per_mol": 247.4}
{"radical": "CC(=O)COC(=O)C([O])C(C)C", "anion": "CC(=O)COC(=O)C([O-])C(C)C", "electron_affinity_kj_per_mol": 267.6}
{"radical": "OCC1=CN=C[N]1", "anion": "OCc1cnc[n-]1", "electron_affinity_kj_per_mol": 268.8}
{"radical": "CC(=O)OC[N]C(=O)c1cccc(C(=O)O)c1", "anion": "CC(=O)OC[N-]C(=O)c1cccc(C(=O)O)c1", "electron_affinity_kj_per_mol": 333.0}
{"radical": "CC(=O)OCNC(=O)c1cccc(C([O])=O)c1", "anion": "CC(=O)OCNC(=O)c1cccc(C(=O)[O-])c1", "electron_affinity_kj_per_mol": 376.1}